**Reaction thermochemistry (computed, isolated molecules, 298.15 K, from a machine-learned potential, ±0.8 kcal/mol)**

reaction                                                                               heat of reaction (kcal/mol)  Gibbs energy of reaction (kcal/mol)
NC(=O)c1cc(-c2ccccc2)on1 + O ⇌ N + O=C(O)c1cc(-c2ccccc2)on1                            5.3                          5.7
NC(=O)c1cc(-c2ccccc2)on1 + O[N+](=O)[O-] ⇌ NC(=O)c1cc(-c2ccc([N+](=O)[O-])cc2)on1 + O  -29.3                        -27.8
NC(=O)c1cc(-c2ccccc2)on1 + ClCl ⇌ NC(=O)c1cc(-c2ccc(Cl)cc2)on1 + Cl                    -29.0                        -28.4
NC(=O)c1cc(C(F)(F)F)on1 + C ⇌ Cc1cc(C(N)=O)no1 + FC(F)F                                -4.0                         -6.0
NC(=O)c1cc(C(F)(F)F)on1 + ClCl ⇌ NC(=O)c1noc(C(F)(F)F)c1Cl + Cl                        -19.7                        -19.0
NC(=O)c1cc(C(F)(F)F)on1 + O[N+](=O)[O-] ⇌ NC(=O)c1noc(C(F)(F)F)c1[N+](=O)[O-] + O      -12.8                        -11.3
NC(=O)c1cc(C2CC2)no1 + O ⇌ N + O=C(O)c1cc(C2CC2)no1                                    4.9                          5.2
NC(=O)c1cc(C2CC2)no1 + ClCl ⇌ NC(=O)c1onc(C2CC2)c1Cl + Cl                              -22.7                        -21.9
NC(=O)c1cc(C2CC2)no1 + ClCl ⇌ NC(=O)c1cc(C2(Cl)CC2)no1 + Cl                            -26.8                        -26.0
NC(=O)c1cc(C2CC2)no1 + O[N+](=O)[O-] ⇌ NC(=O)c1onc(C2CC2)c1[N+](=O)[O-] + O            -19.2                        -17.2
NC(=O)c1cc(C=O)no1 + [H][H] ⇌ NC(=O)c1cc(CO)no1                                        -18.3                        -10.0
NC(=O)c1cc(C=O)no1 + O[N+](=O)[O-] ⇌ NC(=O)c1onc(C=O)c1[N+](=O)[O-] + O                -14.7                        -12.8
NC(=O)c1cc(C=O)no1 + O ⇌ NC(=O)c1cc(C(O)O)no1                                          -6.1                         5.1
NC(=O)c1cc(Cc2ccccc2)no1 + O[N+](=O)[O-] ⇌ NC(=O)c1onc(Cc2ccccc2)c1[N+](=O)[O-] + O    -20.5                        -18.0
NC(=O)c1cc(Cc2ccccc2)no1 + ClCl ⇌ NC(=O)c1onc(Cc2ccccc2)c1Cl + Cl                      -23.9                        -23.2
NC(=O)c1cc(Cc2ccccc2)no1 + O[N+](=O)[O-] ⇌ NC(=O)c1cc(Cc2ccc([N+](=O)[O-])cc2)no1 + O  -30.2                        -28.5
NC(=O)c1cc(Cc2ccccc2)no1 + C ⇌ Cc1cc(Cc2ccccc2)no1 + NC=O                              5.6                          2.8
NC(=O)c1cc(S)on1 + O[N+](=O)[O-] ⇌ NC(=O)c1noc(S)c1[N+](=O)[O-] + O                    -20.2                        -17.4
NC(=O)c1cc(S)on1 + O ⇌ N + O=C(O)c1cc(S)on1                                            5.5                          6.0
NC(=O)c1cc(S)on1 + ClCl ⇌ NC(=O)c1noc(S)c1Cl + Cl                                      -23.0                        -21.8